Bond lengths and angles, computed (isolated molecules, atoms numbered as in the SMILES, hydrogens last)

**COc1ccc(/C=N\CCCO)cc1**

bond: length (Å)
- C1-O2: 1.416
- O2-C3: 1.354
- C3:C4: 1.393
- C4:C5: 1.391
- C5:C6: 1.393
- C6-C7: 1.476
- C7=N8: 1.275
- N8-C9: 1.459
- C9-C10: 1.523
- C10-C11: 1.521
- C11-O12: 1.413
- C6:C13: 1.402
- C13:C14: 1.382
- C14:C3: 1.397

angle: value (degrees)
- C1-O2-C3: 117.1
- O2-C3-C4: 124.5
- O2-C3-C14: 115.7
- C4-C3-C14: 119.8
- C3-C4-C5: 119.2
- C4-C5-C6: 121.8
- C5-C6-C7: 117.6
- C5-C6-C13: 118.0
- C7-C6-C13: 124.3
- C6-C7-N8: 130.6
- C7-N8-C9: 121.7
- N8-C9-C10: 110.0
- C9-C10-C11: 113.4
- C10-C11-O12: 112.9

**COc1ccc(/C=N/CCl)cc1**

bond: length (Å)
- C1-O2: 1.415
- O2-C3: 1.354
- C3:C4: 1.402
- C4:C5: 1.377
- C5:C6: 1.402
- C6-C7: 1.460
- C7=N8: 1.275
- N8-C9: 1.434
- C9-Cl10: 1.789
- C6:C11: 1.389
- C11:C12: 1.393
- C12:C3: 1.391

angle: value (degrees)
- C1-O2-C3: 117.1
- O2-C3-C4: 115.5
- O2-C3-C12: 124.4
- C4-C3-C12: 120.1
- C3-C4-C5: 120.2
- C4-C5-C6: 120.4
- C5-C6-C7: 121.6
- C5-C6-C11: 118.9
- C7-C6-C11: 119.5
- C6-C7-N8: 122.8
- C7-N8-C9: 115.6
- N8-C9-Cl10: 109.8
- C6-C11-C12: 121.3
- C11-C12-C3: 119.1

**COc1ccc(/C=N/CF)cc1**

bond: length (Å)
- C1-O2: 1.415
- O2-C3: 1.356
- C3:C4: 1.401
- C4:C5: 1.378
- C5:C6: 1.402
- C6-C7: 1.464
- C7=N8: 1.273
- N8-C9: 1.419
- C9-F10: 1.391
- C6:C11: 1.389
- C11:C12: 1.394
- C12:C3: 1.391

angle: value (degrees)
- C1-O2-C3: 117.0
- O2-C3-C4: 115.5
- O2-C3-C12: 124.4
- C4-C3-C12: 120.1
- C3-C4-C5: 120.2
- C4-C5-C6: 120.5
- C5-C6-C7: 121.8
- C5-C6-C11: 118.8
- C7-C6-C11: 119.4
- C6-C7-N8: 122.0
- C7-N8-C9: 119.5
- N8-C9-F10: 114.7
- C6-C11-C12: 121.4
- C11-C12-C3: 119.1

**COc1ccc(/C=N\CF)cc1**

bond: length (Å)
- C1-O2: 1.416
- O2-C3: 1.353
- C3:C4: 1.392
- C4:C5: 1.393
- C5:C6: 1.394
- C6-C7: 1.473
- C7=N8: 1.275
- N8-C9: 1.422
- C9-F10: 1.378
- C6:C11: 1.404
- C11:C12: 1.379
- C12:C3: 1.398

angle: value (degrees)
- C1-O2-C3: 117.2
- O2-C3-C4: 124.5
- O2-C3-C12: 115.7
- C4-C3-C12: 119.8
- C3-C4-C5: 119.7
- C4-C5-C6: 121.3
- C5-C6-C7: 125.3
- C5-C6-C11: 117.8
- C7-C6-C11: 116.9
- C6-C7-N8: 131.4
- C7-N8-C9: 121.9
- N8-C9-F10: 108.1
- C6-C11-C12: 121.5
- C11-C12-C3: 119.8